Computed bonds broken and formed (isolated molecules, 298.15 K, bond dissociation enthalpies in kJ/mol, ±2 kJ/mol)

Sc1cccc(-c2ccccc2)n1 + hydrogen bromide (Br) → Sc1cccc(Br)n1 + benzene (c1ccccc1); broken C-C in Sc1cccc(-c2ccccc2)n1 480.2, Br-H in hydrogen bromide (Br) 364.7; formed C-Br in Sc1cccc(Br)n1 325.6, C-H in benzene (c1ccccc1) 471.0; ΔH 844.9 - 796.6 = 48.3 kJ/mol